# Effects of one substituent, computed (gas phase, 298.15 K, ±0.02 eV)

## Bond dissociation enthalpy

substituent	molecule	product	bond dissociation enthalpy (eV)
H	CC(=O)OC(C)CCCO	CC(=O)OC(C)[CH]CCO + [H]	4.264
2-thienyl	CC(CCCO)OC(=O)Cc1cccs1	CC([CH]CCO)OC(=O)Cc1cccs1 + [H]	4.275
methoxymethyl	COCCC(=O)OC(C)CCCO	COCCC(=O)OC(C)[CH]CCO + [H]	4.278
bromo	CC(CCCO)OC(=O)CBr	CC([CH]CCO)OC(=O)CBr + [H]	4.292
chloro	CC(CCCO)OC(=O)CCl	CC([CH]CCO)OC(=O)CCl + [H]	4.316
trifluoromethoxy	CC(CCCO)OC(=O)COC(F)(F)F	CC([CH]CCO)OC(=O)COC(F)(F)F + [H]	4.318

substituent	molecule	product	bond dissociation enthalpy (eV)
vinyl	C=CCN(C=O)Cc1ccco1	[CH2]C=C + O=C[N]Cc1ccco1	3.486
isopropenyl	C=C(C)CN(C=O)Cc1ccco1	[CH2]C(=C)C + O=C[N]Cc1ccco1	3.582
H	CN(C=O)Cc1ccco1	[CH3] + O=C[N]Cc1ccco1	4.069
propargyl	C#CCCN(C=O)Cc1ccco1	C#CC[CH2] + O=C[N]Cc1ccco1	4.160
isopropyl	CC(C)CN(C=O)Cc1ccco1	[CH2]C(C)C + O=C[N]Cc1ccco1	4.180
hydroxy	O=CN(CO)Cc1ccco1	O=C[N]Cc1ccco1 + [CH2]O	4.185

## Proton affinity

substituent	molecule	product	proton affinity (eV)
nitro	CCc1ncc([N+](=O)[O-])cn1	CCc1ncc([N+](=O)[O-])c[nH+]1	8.912
cyano	CCc1ncc(C#N)cn1	CCc1ncc(C#N)c[nH+]1	8.938
trifluoromethyl	CCc1ncc(C(F)(F)F)cn1	CCc1ncc(C(F)(F)F)c[nH+]1	9.123
methylsulfonyl	CCc1ncc(S(C)(=O)=O)cn1	CCc1ncc(S(C)(=O)=O)c[nH+]1	9.167
fluoro	CCc1ncc(F)cn1	CCc1ncc(F)c[nH+]1	9.219
formyl	CCc1ncc(C=O)cn1	CCc1ncc(C=O)c[nH+]1	9.242
chloro	CCc1ncc(Cl)cn1	CCc1ncc(Cl)c[nH+]1	9.269
bromo	CCc1ncc(Br)cn1	CCc1ncc(Br)c[nH+]1	9.295
carboxy	CCc1ncc(C(=O)O)cn1	CCc1ncc(C(=O)O)c[nH+]1	9.316
acetyl	CCc1ncc(C(C)=O)cn1	CCc1ncc(C(C)=O)c[nH+]1	9.399
ethynyl	C#Cc1cnc(CC)nc1	C#Cc1cnc(CC)[nH+]c1	9.415
carbamoyl	CCc1ncc(C(N)=O)cn1	CCc1ncc(C(N)=O)c[nH+]1	9.424
methoxycarbonyl	CCc1ncc(C(=O)OC)cn1	CCc1ncc(C(=O)OC)c[nH+]1	9.434
mercapto	CCc1ncc(S)cn1	CCc1ncc(S)c[nH+]1	9.468
H	CCc1ncccn1	CCc1nccc[nH+]1	9.490
hydroxy	CCc1ncc(O)cn1	CCc1ncc(O)c[nH+]1	9.512
acetoxy	CCc1ncc(OC(C)=O)cn1	CCc1ncc(OC(C)=O)c[nH+]1	9.566
vinyl	C=Cc1cnc(CC)nc1	C=Cc1cnc(CC)[nH+]c1	9.596
methylthio	CCc1ncc(SC)cn1	CCc1ncc(SC)c[nH+]1	9.622
methoxy	CCc1ncc(OC)cn1	CCc1ncc(OC)c[nH+]1	9.628
methyl	CCc1ncc(C)cn1	CCc1ncc(C)c[nH+]1	9.639
ethyl	CCc1cnc(CC)nc1	CCc1cnc(CC)[nH+]c1	9.672
phenyl	CCc1ncc(-c2ccccc2)cn1	CCc1ncc(-c2ccccc2)c[nH+]1	9.680
isopropyl	CCc1ncc(C(C)C)cn1	CCc1ncc(C(C)C)c[nH+]1	9.700
hydroxymethyl	CCc1ncc(CO)cn1	CCc1ncc(CO)c[nH+]1	9.705
cyclopropyl	CCc1ncc(C2CC2)cn1	CCc1ncc(C2CC2)c[nH+]1	9.720
amino	CCc1ncc(N)cn1	CCc1ncc(N)c[nH+]1	9.742
acetamido	CCc1ncc(NC(C)=O)cn1	CCc1ncc(NC(C)=O)c[nH+]1	9.756
tert-butyl	CCc1ncc(C(C)(C)C)cn1	CCc1ncc(C(C)(C)C)c[nH+]1	9.766
benzyl	CCc1ncc(Cc2ccccc2)cn1	CCc1ncc(Cc2ccccc2)c[nH+]1	9.776
aminomethyl	CCc1ncc(CN)cn1	CCc1ncc(CN)c[nH+]1	9.776
dimethylamino	CCc1ncc(N(C)C)cn1	CCc1ncc(N(C)C)c[nH+]1	9.944